# Proton affinities, computed (isolated molecules, 298.15 K, ±0.6 kcal/mol)

## CNS(=O)(=O)c1cccc(S)c1

ion formed: atom | proton affinity (kcal/mol)
CNS(=O)(=[OH+])c1cccc(S)c1: O | 197.4
CNS(=O)(=O)c1cccc([SH2+])c1: S | 184.0

## CC(=O)Nc1c(S)cccc1C(C)=O

CC(=O)c1cccc(S)c1NC(C)=[OH+]: O | 216.2